Geometry, computed (isolated molecules, Å, at the energy minimum):

22
C7H13NO
H 0.04 0.64 1.84
C 2.54 -0.48 -0.64
C 1.96 0.88 -0.20
H 1.34 -1.44 0.91
H -1.81 2.31 1.35
C -2.31 -0.56 -0.24
C 1.25 -1.14 -0.13
H 3.49 -0.80 -0.20
C -0.40 0.64 0.85
H -3.37 -0.34 -0.32
H 0.12 0.37 -1.22
C 0.56 0.24 -0.23
H -1.62 1.94 -0.43
H 2.14 1.75 -0.83
N -1.80 0.20 0.88
H -2.39 -2.13 0.85
H -1.83 -0.33 -1.20
O -2.09 -1.93 -0.03
H 2.25 1.12 0.82
C -1.50 1.60 0.59
H 0.82 -1.97 -0.69
H 2.62 -0.55 -1.73
SMILES: OC[N@]1C[C@@H]1C1CCC1

33
C13H15F3O2
C -0.57 2.79 1.95
C 0.05 -0.48 -0.98
H 1.95 -2.51 -2.95
F 0.58 -5.27 -1.99
F -1.24 -4.81 -3.05
H 0.78 1.53 -0.78
C 1.11 -2.18 -2.35
C 1.13 -0.92 -1.75
H 1.01 1.78 2.93
C -0.68 4.00 1.41
H 2.49 2.21 1.20
C -1.71 2.11 2.65
C -1.05 -1.32 -0.83
H -0.12 0.05 1.72
H 0.16 4.47 0.92
H -1.95 -3.21 -1.32
H -1.90 -0.99 -0.25
H 1.88 -0.71 0.72
H -1.61 4.55 1.47
C 0.10 0.84 -0.27
C 0.58 0.68 1.17
F 0.68 -4.40 -3.95
H 1.99 -0.27 -1.89
H -0.89 1.30 -0.26
O 1.88 0.11 1.23
C 0.00 -4.37 -2.80
H -2.06 1.23 2.10
C 0.72 2.02 1.90
H -1.41 1.76 3.64
H -2.55 2.79 2.76
C -1.08 -2.57 -1.43
O 1.73 2.79 1.29
C 0.00 -3.00 -2.19
SMILES: C=C(C)[C@H](O)[C@H](O)Cc1ccc(C(F)(F)F)cc1

33
C13H15F3O2
C -0.23 -1.85 0.73
H -0.51 1.87 0.94
H -0.79 -2.85 3.26
H -1.33 3.13 -1.01
C 1.09 1.31 -2.52
C 0.98 0.79 -0.15
O 2.04 -2.03 -0.00
H 1.50 -1.90 1.98
O -0.22 -3.28 0.67
C 1.22 -1.48 1.00
H -2.98 -0.29 2.13
H -1.08 -3.57 0.35
H 2.36 -0.11 -1.53
H 1.53 1.15 -3.49
F -0.34 2.30 -4.69
C -2.26 -0.63 1.41
C -0.53 2.43 -1.12
H 1.00 0.43 1.95
C -1.20 -1.36 1.77
H 1.75 -2.94 -0.12
F -1.69 3.40 -3.43
C -0.42 3.00 -3.55
H -2.41 -0.35 0.37
H -0.51 -1.44 -0.25
H 2.55 0.16 1.16
C 1.47 0.03 1.05
C -0.95 -1.77 3.20
F 0.31 4.11 -3.73
H -1.80 -1.50 3.83
C 1.55 0.60 -1.41
H -0.06 -1.29 3.60
C -0.06 1.71 -0.03
C 0.05 2.21 -2.37
SMILES: C=C(C)[C@H](O)[C@@H](O)Cc1ccc(C(F)(F)F)cc1

33
C7H13N3O8S2
O 0.66 -2.30 -0.35
C 1.68 0.75 -0.73
O 1.33 0.30 3.45
C -0.60 0.43 -0.07
H -1.04 1.38 -0.39
N 2.26 -1.04 1.62
C -2.50 0.45 1.22
H -1.19 -1.77 -3.08
C -0.11 0.88 -2.52
O -0.08 -1.48 2.41
H -1.38 -1.19 0.86
H 3.04 -0.94 2.24
S 0.90 -0.44 2.30
N -1.02 -2.04 -2.12
C -0.61 1.76 1.93
H 1.09 -0.22 -3.52
H -3.28 -0.14 1.69
O 1.38 1.46 0.47
C 0.34 0.13 -1.24
C 0.30 0.84 1.10
O -0.93 1.75 -2.48
H 2.12 -1.96 1.23
H 2.41 -0.03 -0.53
N -1.72 -0.40 0.31
O 1.37 -1.80 -2.68
H -2.93 1.26 0.62
S 0.45 -1.63 -1.59
H 2.08 1.47 -1.44
O 0.52 0.57 -3.65
H -1.76 -1.76 -1.48
H -0.14 2.10 2.85
O -1.75 1.00 2.30
H -0.87 2.62 1.30
SMILES: NS(=O)(=O)[C@]12COCN[C@@H]1[C@](C(=O)O)(S(N)(=O)=O)CO2

33
C7H13N3O8S2
C 0.38 -1.06 0.53
C -0.93 0.76 -0.34
N 1.33 0.06 -1.49
O 2.63 0.21 1.28
C -1.71 -0.08 0.72
O -0.90 -1.24 1.05
O -1.32 2.11 -2.53
H -3.98 1.17 -0.73
H 1.36 -1.75 -2.47
C 0.15 -0.25 -0.75
H 2.96 -1.01 -2.21
C 1.99 -1.19 -1.77
H 0.35 -2.89 -0.53
O 2.24 -2.01 -0.63
H -0.41 -0.97 -1.37
O -1.29 2.86 0.74
H 0.91 3.30 0.31
H 1.09 -1.17 3.78
H -2.64 -0.47 0.31
O 0.75 2.43 -0.07
N -3.35 1.82 -1.16
H -1.89 0.51 1.61
C 1.07 -2.34 0.09
S 1.36 -0.18 1.81
C -0.52 2.12 0.19
N 1.60 -1.34 2.92
H 1.36 -2.97 0.93
H -3.15 2.64 -0.60
O 0.47 0.79 2.38
O -2.42 -0.13 -2.31
H 1.94 0.68 -0.97
H 2.58 -1.54 3.06
S -2.01 1.13 -1.76
SMILES: NS(=O)(=O)[C@@]1(C(=O)O)CO[C@@]2(S(N)(=O)=O)COCN[C@H]12

26
C8H14N2O2
C -0.98 -0.41 0.22
H 2.22 -1.16 -0.90
H -0.80 -0.88 1.19
H 1.65 2.97 2.78
H -1.28 1.32 1.02
H -1.98 -0.87 -1.44
H -3.41 -2.53 -0.61
H 1.20 0.83 -2.19
C 1.24 -1.37 -0.47
C 1.10 0.90 0.47
N 0.66 1.54 1.50
H 0.73 -2.11 -1.08
H -2.57 -2.46 0.94
C 0.40 -0.09 -0.41
C -2.88 -1.87 0.08
H -0.45 1.34 -1.80
O 2.39 1.19 0.17
H 1.39 -1.79 0.53
H -0.14 -0.26 -2.49
H -3.57 -1.09 0.42
O -1.76 0.76 0.39
C 1.73 2.32 1.93
C 0.24 0.50 -1.81
C 2.77 2.10 1.11
H 3.78 2.46 1.06
N -1.70 -1.35 -0.59
SMILES: CN[C@H](O)C(C)(C)c1ncco1